Vibrations, computed (isolated molecules, harmonic)

COCC(=O)N(C)CO, C5H11NO3

Harmonic vibrations (cm^-1): 54, 83, 87, 120, 136, 164, 192, 269, 334, 406, 435, 466, 494, 587, 608, 739, 775, 941, 986, 1016, 1038, 1079, 1122, 1158, 1171, 1189, 1219, 1268, 1300, 1313, 1375, 1411, 1435, 1450, 1478, 1484, 1500, 1504, 1514, 1515, 1525, 1534, 1727, 3019, 3044, 3059, 3077, 3088, 3110, 3122, 3131, 3148, 3176, 3764
Zero-point energy: 448.2 kJ/mol
Entropy at 298.15 K (vibrations below 60 cm^-1 counted as 60): 421.3 J/(mol K)
Rotational constants (GHz): 1.956, 1.528, 1.052

CS(=O)(=O)[C@@H]1C[C@@H]2CCN[C@H]2[C@@H]1C(=O)N[C@H]1CCC[C@H]1Cl, C14H23ClN2O3S

Harmonic vibrations (cm^-1): 2, 30, 44, 51, 70, 78, 84, 116, 122, 143, 165, 171, 196, 210, 223, 251, 267, 300, 302, 340, 344, 384, 392, 445, 469, 505, 512, 548, 576, 608, 624, 634, 657, 664, 695, 716, 731, 779, 790, 800, 819, 863, 870, 897, 904, 920, 937, 956, 968, 971, 979, 988, 996, 1002, 1020, 1039, 1046, 1066, 1104, 1129, 1138, 1146, 1153, 1162, 1167, 1182, 1192, 1202, 1222, 1236, 1250, 1260, 1265, 1273, 1283, 1295, 1297, 1302, 1310, 1311, 1325, 1331, 1338, 1346, 1349, 1350, 1354, 1358, 1387, 1398, 1406, 1412, 1455, 1472, 1478, 1487, 1494, 1499, 1506, 1518, 1519, 1584, 1714, 2990, 3002, 3020, 3046, 3058, 3059, 3069, 3073, 3074, 3078, 3081, 3099, 3108, 3112, 3126, 3127, 3130, 3134, 3136, 3163, 3189, 3481, 3520
Zero-point energy: 981.6 kJ/mol
Entropy at 298.15 K (vibrations below 60 cm^-1 counted as 60): 623.4 J/(mol K)
Rotational constants (GHz): 0.378, 0.196, 0.146

CS(=O)(=O)[C@@H]1C[C@H]2CCN[C@@H]2[C@@H]1C(=O)N[C@@H]1CCC[C@@H]1Cl, C14H23ClN2O3S

Harmonic vibrations (cm^-1): 11, 45, 47, 58, 75, 89, 90, 105, 122, 126, 162, 182, 190, 198, 216, 244, 258, 277, 303, 335, 345, 356, 395, 440, 500, 506, 523, 540, 573, 606, 621, 638, 651, 672, 726, 733, 743, 780, 794, 810, 843, 851, 873, 900, 904, 918, 929, 937, 966, 970, 974, 977, 989, 1002, 1026, 1033, 1056, 1063, 1103, 1127, 1136, 1147, 1150, 1156, 1170, 1177, 1188, 1221, 1232, 1237, 1248, 1257, 1267, 1275, 1279, 1288, 1295, 1302, 1306, 1307, 1321, 1337, 1339, 1349, 1352, 1354, 1361, 1368, 1378, 1387, 1419, 1422, 1461, 1463, 1487, 1491, 1494, 1495, 1500, 1518, 1519, 1578, 1726, 2960, 3043, 3047, 3051, 3062, 3062, 3067, 3071, 3077, 3078, 3084, 3090, 3103, 3112, 3113, 3122, 3126, 3132, 3136, 3167, 3178, 3508, 3579
Zero-point energy: 982.4 kJ/mol
Entropy at 298.15 K (vibrations below 60 cm^-1 counted as 60): 624.4 J/(mol K)
Rotational constants (GHz): 0.411, 0.180, 0.146

C=Cc1cc2ccc(F)cc2o1, C10H7FO

Harmonic vibrations (cm^-1): 81, 128, 150, 222, 281, 320, 368, 400, 441, 464, 517, 571, 608, 627, 683, 731, 754, 782, 805, 833, 850, 860, 933, 951, 955, 985, 1007, 1040, 1124, 1151, 1165, 1227, 1286, 1316, 1321, 1349, 1377, 1440, 1473, 1526, 1593, 1646, 1670, 1691, 3165, 3186, 3201, 3220, 3233, 3259, 3261
Zero-point energy: 372.2 kJ/mol
Entropy at 298.15 K (vibrations below 60 cm^-1 counted as 60): 394.8 J/(mol K)
Rotational constants (GHz): 2.768, 0.548, 0.457

O=C(Nc1cnccn1)c1nccs1, C8H6N4OS

Harmonic vibrations (cm^-1): 42, 47, 87, 87, 180, 212, 246, 250, 351, 424, 476, 483, 539, 602, 620, 643, 676, 698, 752, 766, 773, 785, 851, 864, 892, 902, 912, 965, 986, 1027, 1074, 1085, 1123, 1185, 1191, 1210, 1276, 1316, 1332, 1361, 1436, 1450, 1492, 1528, 1571, 1594, 1627, 1749, 3184, 3202, 3235, 3244, 3264, 3560
Zero-point energy: 367.4 kJ/mol
Entropy at 298.15 K (vibrations below 60 cm^-1 counted as 60): 445.4 J/(mol K)
Rotational constants (GHz): 2.168, 0.291, 0.257

O=C(O)[C@@H]1CCC(=O)[C@@H](C(=O)O)C1, C8H10O5

Harmonic vibrations (cm^-1): 33, 49, 79, 93, 136, 163, 207, 275, 297, 333, 370, 459, 473, 495, 548, 582, 601, 634, 668, 697, 719, 749, 794, 849, 864, 904, 952, 982, 1024, 1058, 1093, 1120, 1146, 1149, 1172, 1188, 1226, 1258, 1294, 1305, 1327, 1338, 1353, 1376, 1381, 1425, 1432, 1480, 1491, 1506, 1778, 1809, 1822, 3033, 3053, 3060, 3069, 3079, 3117, 3118, 3127, 3769, 3771
Zero-point energy: 477.0 kJ/mol
Entropy at 298.15 K (vibrations below 60 cm^-1 counted as 60): 455.3 J/(mol K)
Rotational constants (GHz): 1.413, 0.554, 0.481